## Calculated enthalpies of isomers (gas phase, 298.15 K, ±1 kJ/mol)

### C11H15NO2

isomer: relative enthalpy (kJ/mol)
COCCO/C=C/c1ccc(N)cc1: 1
COCCO/C=C\c1ccc(N)cc1: 0

### C8H12O2S

C=C(C)/C=C/[C@H](C=O)[S@@](C)=O: 0
C=C(C)/C=C\[C@H](C=O)[S@](C)=O: 18
C=C(C)/C=C\[C@H](C=O)[S@@](C)=O: 15
C=C(C)/C=C/[C@H](C=O)[S@](C)=O: 2

### C11H11F4NO2

O=C(c1ccc(F)[nH]1)[C@H]1CC[C@H](OC(F)(F)F)C1: 0
O=C(c1ccc(F)[nH]1)[C@H]1CC[C@@H](OC(F)(F)F)C1: 5